Tautomers, computed (gas phase, 298.15 K, ±2 kJ/mol)

tautomer A: tautomer B, ΔH (A to B) (kJ/mol), ΔG (A to B) (kJ/mol), B at equilibrium (%)
CC(C)C=C(O)N(C)CC(N)=O: CC(C)CC(=O)N(C)CC(N)=O, -107.4, -108.3, >99
CC(C)C=C(O)N(C)C=C(N)O: CC(C)CC(=O)N(C)CC(N)=O, -195.3, -197.3, >99
CC(C)CC(=O)N(C)C=C(N)O: CC(C)CC(=O)N(C)CC(N)=O, -88.2, -90.9, >99
CC(C)CC(=O)N(C)CC(=N)O: CC(C)CC(=O)N(C)CC(N)=O, -49.0, -51.4, >99
CC(C)C=C(O)N(C)CC1CC1: CC(C)CC(=O)N(C)CC1CC1, -101.4, -103.2, >99
CC(C)C=C(O)N(C)CC=O: CC(C)CC(=O)N(C)CC=O, -101.3, -104.3, >99
CC(C)CC(=O)N(C)C=CO: CC(C)CC(=O)N(C)CC=O, -36.0, -33.4, >99
CC(C)C=C(O)N(C)C=CO: CC(C)CC(=O)N(C)CC=O, -126.3, -129.5, >99
CC(C)C=C(O)N(C)CCN: CC(C)CC(=O)N(C)CCN, -95.8, -101.4, >99